# Computed acidities (gas phase, 298.15 K, ±2 kJ/mol)

## COc1ccncc1CN

| ion formed | atom | deprotonation enthalpy (kJ/mol) |
| --- | --- | --- |
| COc1ccncc1C[NH-] | N | 1618 |

## O=C(O)CC1C=N1

| ion formed | atom | deprotonation enthalpy (kJ/mol) |
| --- | --- | --- |
| O=C([O-])CC1C=N1 | O | 1422 |